# Calculated binding of pairs of molecules (isolated molecules, best geometry found, against the relaxed molecules far apart, from a machine-learned potential, ±0.4 kJ/mol)

| pair | interaction energy (kJ/mol) | closest contact |
| --- | --- | --- |
| ammonia (N) with ethane (CC) | -3.9 | H···H 2.54 Å |